# Calculated geometry and vibrations (isolated molecules, Å, at the energy minimum)

## O=C1C[C@@H](Br)CCN1CO, C6H10BrNO2

20
C6H10BrNO2
O -1.40 -0.48 -1.90
C -0.52 -0.18 -1.11
C 0.94 -0.41 -1.45
C 1.79 -0.65 -0.22
Br 3.68 -0.72 -0.72
C 1.56 0.44 0.80
C 0.10 0.41 1.23
N -0.81 0.42 0.08
C -2.23 0.56 0.37
O -2.87 -0.67 0.58
H 0.99 -1.24 -2.15
H 1.29 0.48 -1.96
H 1.60 -1.63 0.21
H 2.19 0.31 1.67
H 1.80 1.41 0.35
H -0.13 1.28 1.84
H -0.09 -0.48 1.84
H -2.68 1.10 -0.47
H -2.33 1.14 1.28
H -2.90 -1.09 -0.28

Vibrational wavenumbers, cm⁻¹: 56, 83, 130, 155, 186, 223, 242, 349, 389, 448, 472, 521, 553, 640, 670, 735, 772, 888, 920, 950, 982, 1040, 1074, 1083, 1124, 1155, 1179, 1200, 1218, 1272, 1293, 1303, 1321, 1365, 1377, 1394, 1411, 1439, 1469, 1483, 1496, 1508, 1535, 1718, 3017, 3056, 3056, 3080, 3089, 3095, 3120, 3140, 3143, 3788
Zero-point energy: 103.5 kcal/mol
Entropy at 298.15 K (vibrations below 60 cm^-1 counted as 60): 418.8 J/(mol K)
Rotational constants (GHz): 2.599, 0.414, 0.375

## CC(C)[C@@H]1C[C@@H](N)[C@@H](F)[C@@H](CO[C@@H]2CCCCO2)N1CO, C15H29FN2O3

50
C15H29FN2O3
C -2.63 2.83 1.57
C -2.32 1.36 1.34
C -1.33 0.86 2.38
C -1.79 1.16 -0.08
C -2.77 1.60 -1.17
C -2.45 0.99 -2.54
N -2.97 1.85 -3.59
C -0.96 0.70 -2.63
F -0.26 1.92 -2.48
C -0.53 -0.30 -1.56
C 0.96 -0.20 -1.26
O 1.31 -1.38 -0.54
C 2.58 -1.33 0.00
C 2.93 -2.70 0.55
C 4.29 -2.65 1.23
C 4.33 -1.53 2.26
C 3.89 -0.23 1.61
O 2.60 -0.36 1.03
N -1.29 -0.20 -0.32
C -2.20 -1.30 -0.11
O -1.47 -2.50 0.01
H -1.73 3.44 1.44
H -2.99 2.99 2.59
H -3.40 3.21 0.89
H -3.26 0.80 1.44
H -0.38 1.38 2.27
H -1.13 -0.21 2.27
H -1.71 1.04 3.39
H -0.90 1.79 -0.16
H -2.75 2.69 -1.27
H -3.80 1.34 -0.90
H -2.94 0.02 -2.63
H -2.46 2.73 -3.60
H -2.84 1.43 -4.50
H -0.69 0.33 -3.62
H -0.71 -1.29 -1.98
H 1.16 0.68 -0.66
H 1.54 -0.15 -2.19
H 3.31 -1.03 -0.77
H 2.91 -3.42 -0.26
H 2.15 -2.97 1.27
H 4.52 -3.61 1.70
H 5.07 -2.48 0.48
H 3.65 -1.75 3.08
H 5.33 -1.40 2.67
H 3.81 0.58 2.33
H 4.61 0.07 0.83
H -2.91 -1.46 -0.93
H -2.77 -1.10 0.80
H -0.58 -2.24 0.30

Vibrational wavenumbers, cm⁻¹: 10, 27, 43, 66, 73, 92, 104, 108, 132, 165, 172, 184, 199, 211, 223, 241, 245, 252, 260, 288, 300, 339, 350, 356, 387, 400, 419, 429, 433, 458, 470, 487, 523, 540, 567, 605, 625, 681, 772, 789, 829, 844, 860, 880, 882, 901, 927, 930, 932, 939, 956, 957, 977, 997, 1014, 1031, 1055, 1064, 1070, 1088, 1095, 1099, 1118, 1127, 1134, 1141, 1166, 1171, 1175, 1185, 1200, 1205, 1208, 1220, 1235, 1244, 1260, 1276, 1287, 1291, 1292, 1310, 1327, 1331, 1346, 1347, 1356, 1360, 1367, 1371, 1384, 1388, 1389, 1391, 1404, 1406, 1415, 1420, 1424, 1429, 1444, 1452, 1463, 1481, 1488, 1490, 1491, 1495, 1500, 1510, 1511, 1512, 1517, 1551, 1662, 2915, 2957, 2978, 3006, 3013, 3025, 3027, 3029, 3033, 3040, 3041, 3042, 3049, 3049, 3064, 3068, 3088, 3092, 3094, 3099, 3102, 3105, 3107, 3112, 3119, 3128, 3491, 3579, 3747
Zero-point energy: 280.5 kcal/mol
Entropy at 298.15 K (vibrations below 60 cm^-1 counted as 60): 640.0 J/(mol K)
Rotational constants (GHz): 0.479, 0.176, 0.161

## CC(C)[C@@H]1C[C@@H](N)[C@H](F)[C@@H](CO[C@@H]2CCCCO2)N1CO, C15H29FN2O3

50
C15H29FN2O3
C -2.15 3.29 1.79
C -0.68 3.44 1.41
C -0.08 4.66 2.09
C 0.10 2.16 1.78
C 1.60 2.24 1.50
C 1.90 2.25 0.01
N 3.33 2.36 -0.22
C 1.27 1.02 -0.62
F 1.39 1.12 -2.01
C -0.22 0.91 -0.29
C -0.83 -0.31 -0.97
O -0.09 -1.47 -0.63
C -0.23 -2.54 -1.52
C -1.55 -3.27 -1.37
C -1.57 -4.51 -2.25
C -0.33 -5.36 -1.97
C 0.91 -4.50 -2.08
O 0.85 -3.38 -1.21
N -0.51 0.98 1.14
C -0.42 -0.24 1.90
O 0.85 -0.87 1.95
H -2.70 4.19 1.53
H -2.24 3.14 2.87
H -2.60 2.44 1.29
H -0.62 3.60 0.33
H 0.92 4.90 1.72
H -0.71 5.53 1.93
H -0.00 4.50 3.17
H -0.04 2.02 2.85
H 2.05 3.12 1.96
H 2.08 1.36 1.94
H 1.43 3.13 -0.45
H 3.81 1.59 0.23
H 3.53 2.29 -1.21
H 1.80 0.13 -0.31
H -0.71 1.77 -0.77
H -1.88 -0.42 -0.67
H -0.79 -0.16 -2.05
H -0.12 -2.16 -2.56
H -2.38 -2.60 -1.62
H -1.65 -3.54 -0.31
H -1.56 -4.21 -3.30
H -2.48 -5.08 -2.09
H -0.26 -6.19 -2.66
H -0.39 -5.77 -0.96
H 1.81 -5.04 -1.78
H 1.04 -4.15 -3.11
H -0.68 0.01 2.92
H -1.15 -0.95 1.51
H 0.91 -1.42 1.16

Vibrational wavenumbers, cm⁻¹: 11, 26, 35, 47, 72, 89, 112, 120, 125, 147, 170, 210, 226, 235, 240, 252, 267, 280, 289, 311, 333, 339, 346, 381, 396, 398, 413, 444, 455, 471, 507, 517, 528, 536, 561, 572, 642, 699, 720, 812, 835, 850, 855, 873, 888, 894, 918, 926, 934, 956, 960, 972, 981, 993, 1004, 1015, 1038, 1044, 1068, 1072, 1079, 1110, 1114, 1133, 1139, 1149, 1159, 1163, 1170, 1177, 1192, 1200, 1206, 1214, 1243, 1247, 1255, 1285, 1289, 1302, 1310, 1315, 1327, 1330, 1348, 1356, 1367, 1368, 1382, 1384, 1386, 1389, 1399, 1401, 1404, 1408, 1411, 1420, 1422, 1426, 1431, 1434, 1438, 1480, 1488, 1492, 1495, 1500, 1500, 1508, 1513, 1513, 1517, 1525, 1660, 2920, 2987, 3008, 3018, 3022, 3026, 3026, 3028, 3029, 3040, 3041, 3043, 3055, 3064, 3068, 3089, 3094, 3096, 3099, 3099, 3103, 3110, 3119, 3120, 3123, 3130, 3486, 3574, 3774
Zero-point energy: 281.2 kcal/mol
Entropy at 298.15 K (vibrations below 60 cm^-1 counted as 60): 632.5 J/(mol K)
Rotational constants (GHz): 0.596, 0.160, 0.146